Calculated bonds broken and formed (gas phase, 298.15 K, bond dissociation enthalpies in kJ/mol, machine-learned potential, ±2 kJ/mol)

CSc1ccc2ccc(N)nc2c1 + hydrogen sulfide (S) → CSc1ccc2ccc(S)nc2c1 + ammonia (N): ΔH 16.9 kJ/mol
  broken: C-N in CSc1ccc2ccc(N)nc2c1 439.3, S-H in hydrogen sulfide (S) 380.5
  formed: C-S in CSc1ccc2ccc(S)nc2c1 354.3, N-H in ammonia (N) 448.6